Deprotonation enthalpies (computed, isolated molecules, 298.15 K, machine-learned potential, ±2 kJ/mol)

**CC(=O)Nc1cccc(C(=O)CC(F)(F)F)c1**

ion formed,atom,deprotonation enthalpy (kJ/mol)
CC(=O)[N-]c1cccc(C(=O)CC(F)(F)F)c1,N,1410
CC(=O)Nc1cccc(C(=O)[CH-]C(F)(F)F)c1,C,1429
[CH2-]C(=O)Nc1cccc(C(=O)CC(F)(F)F)c1,C,1503

**C#CCC(N)(C#N)Cc1cccs1**

ion formed,atom,deprotonation enthalpy (kJ/mol)
[C-]#CCC(N)(C#N)Cc1cccs1,C,1523
C#CCC([NH-])(C#N)Cc1cccs1,N,1543

**C#CC(O)C(=O)CO**

ion formed,atom,deprotonation enthalpy (kJ/mol)
C#C[C-](O)C(=O)CO,C,1406
C#CC([O-])C(=O)CO,O,1451
C#CC(O)C(=O)[CH-]O,C,1454
[C-]#CC(O)C(=O)CO,C,1502